# Calculated heats of reaction (gas phase, 298.15 K, from a machine-learned potential, ±3 kJ/mol)

reaction: type; ΔH (kJ/mol)
c1nc2cnnnc2[nH]1 + nitric acid (O[N+](=O)[O-]) = O=[N+]([O-])c1nnnc2[nH]cnc12 + water (O): nitration of the aromatic ring with nitric acid; -86
c1nc2cnnnc2[nH]1 + chlorine (ClCl) = Clc1nnnc2[nH]cnc12 + hydrogen chloride (Cl): chlorination of the aromatic ring; -119
c1nc2cnnnc2[nH]1 + chlorine (ClCl) = Clc1nc2cnnnc2[nH]1 + hydrogen chloride (Cl): chlorination of the aromatic ring; -113
c1nc2cnnnc2[nH]1 + nitric acid (O[N+](=O)[O-]) = O=[N+]([O-])c1nc2cnnnc2[nH]1 + water (O): nitration of the aromatic ring with nitric acid; -88
O=CCNC(=O)Cc1ccccc1 + hydrogen peroxide (OO) = O=C(O)CNC(=O)Cc1ccccc1 + water (O): oxidation of the C(=O)-H group with hydrogen peroxide; -367
O=CCNC(=O)Cc1ccccc1 + chlorine (ClCl) = O=CCNC(=O)Cc1ccccc1Cl + hydrogen chloride (Cl): chlorination of the aromatic ring; -125
O=CCNC(=O)Cc1ccccc1 + nitric acid (O[N+](=O)[O-]) = O=CCNC(=O)Cc1cccc([N+](=O)[O-])c1 + water (O): nitration of the aromatic ring with nitric acid; -124
O=CCNC(=O)Cc1ccccc1 + hydroxylamine (NO) = O=C(Cc1ccccc1)NCC=NO + water (O): oxime formation; -51
O=CCNC(=O)Cc1ccccc1 + chlorine (ClCl) = O=CC(Cl)NC(=O)Cc1ccccc1 + hydrogen chloride (Cl): chlorination of a saturated carbon; -120
O=CCNC(=O)Cc1ccccc1 + hydrogen cyanide (C#N) = N#CC(O)CNC(=O)Cc1ccccc1: addition of hydrogen cyanide to the carbonyl group; -71
O=CCNC(=O)Cc1ccccc1 + chlorine (ClCl) = O=CCNC(=O)Cc1cccc(Cl)c1 + hydrogen chloride (Cl): chlorination of the aromatic ring; -119
O=CCNC(=O)Cc1ccccc1 + methane (C) = ethylbenzene (CCc1ccccc1) + O=CCNC=O: exchange of groups with methane; 39
COCNC(=O)OCC(=O)OC + chlorine (ClCl) = COCNC(=O)OCC(=O)OCCl + hydrogen chloride (Cl): chlorination of a saturated carbon; -113
COCNC(=O)OCC(=O)OC + methane (C) = CCOC(=O)NCOC + methyl formate (COC=O): exchange of groups with methane; 25
COCNC(=O)OCC(=O)OC + chlorine (ClCl) = COC(=O)COC(=O)NCOCCl + hydrogen chloride (Cl): chlorination of a saturated carbon; -129
COCNC(=O)OCC(=O)OC + water (O) = COC(=O)COC(=O)O + COCN: hydrolysis of the C(=O)-N bond; 33
COCNC(=O)OCC(=O)OC + water (O) = COC(=O)CO + COCNC(=O)O: hydrolysis of the C(=O)-O bond; 4
COCNC(=O)OCC(=O)OC + water (O) = methanol (CO) + COCNC(=O)OCC(=O)O: hydrolysis of the C(=O)-O bond; 18
COCNC(=O)OCC(=O)OC + methane (C) = methyl acetate (COC(C)=O) + COCNC(=O)OC: exchange of groups with methane; 8